**Isomers of C10H16O2 (computed, isolated molecules, 298.15 K, machine-learned potential, ±0.01 eV)**

{"isomer": "C=CC[C@@H]1CC[C@@H](CC(=O)O)C1", "enthalpy_above_the_lowest_of_these_ev": 0.007}
{"isomer": "C=CC[C@@H]1CC[C@H](CC(=O)O)C1", "enthalpy_above_the_lowest_of_these_ev": 0.000}